**Vibrations, computed (gas phase, harmonic)**

CC(C)(C)CO[C@H]1C[C@@H]2N(C#N)CS[C@@]12C(F)(F)F, C12H17F3N2OS:

Vibrational wavenumbers, cm⁻¹: 30, 36, 44, 64, 67, 115, 119, 142, 156, 194, 213, 225, 230, 256, 264, 269, 279, 308, 334, 339, 350, 395, 405, 412, 438, 471, 493, 524, 535, 548, 566, 572, 636, 678, 722, 752, 771, 860, 897, 906, 932, 942, 947, 956, 960, 966, 979, 992, 1031, 1054, 1086, 1098, 1109, 1136, 1158, 1189, 1195, 1209, 1226, 1234, 1238, 1241, 1264, 1270, 1303, 1310, 1327, 1330, 1357, 1374, 1402, 1404, 1420, 1444, 1468, 1485, 1492, 1494, 1500, 1502, 1506, 1513, 1518, 1528, 2276, 2984, 3021, 3026, 3028, 3029, 3033, 3061, 3076, 3100, 3103, 3105, 3111, 3119, 3122, 3124, 3156, 3202
Zero-point energy: 749.9 kJ/mol
Entropy at 298.15 K (vibrations below 60 cm^-1 counted as 60): 592.4 J/(mol K)
Rotational constants (GHz): 0.507, 0.239, 0.209

CC#CC[C@H](C)OC(=O)CCC#N, C10H13NO2:

Vibrational wavenumbers, cm⁻¹: 17, 40, 56, 67, 74, 87, 118, 162, 201, 216, 233, 240, 292, 302, 361, 376, 399, 416, 461, 520, 558, 597, 670, 770, 836, 852, 886, 915, 947, 988, 1018, 1060, 1062, 1072, 1090, 1148, 1162, 1172, 1206, 1244, 1262, 1274, 1324, 1371, 1382, 1405, 1416, 1424, 1425, 1470, 1470, 1473, 1492, 1498, 1498, 1506, 1799, 2302, 2320, 3039, 3047, 3049, 3068, 3080, 3081, 3113, 3122, 3124, 3132, 3133, 3134, 3136
Zero-point energy: 557.8 kJ/mol
Entropy at 298.15 K (vibrations below 60 cm^-1 counted as 60): 516.5 J/(mol K)
Rotational constants (GHz): 0.938, 0.620, 0.407

NC(=O)c1cccc(C(=O)OCCO)c1, C10H11NO4:

Vibrational wavenumbers, cm⁻¹: 30, 40, 52, 77, 92, 144, 183, 187, 204, 292, 308, 342, 369, 395, 416, 448, 470, 509, 536, 538, 564, 625, 678, 692, 743, 776, 796, 816, 843, 895, 948, 956, 970, 1017, 1017, 1045, 1089, 1105, 1114, 1135, 1137, 1174, 1185, 1258, 1305, 1311, 1325, 1347, 1390, 1397, 1414, 1468, 1472, 1489, 1508, 1521, 1629, 1633, 1656, 1754, 1760, 3005, 3076, 3090, 3146, 3198, 3202, 3214, 3224, 3603, 3736, 3750
Zero-point energy: 537.3 kJ/mol
Entropy at 298.15 K (vibrations below 60 cm^-1 counted as 60): 498.7 J/(mol K)
Rotational constants (GHz): 1.377, 0.279, 0.238

O=[N+]([O-])c1cccc(C2CC2)n1, C8H8N2O2:

Vibrational wavenumbers, cm⁻¹: 25, 62, 128, 139, 169, 268, 335, 383, 410, 440, 507, 580, 601, 673, 747, 758, 783, 809, 828, 840, 891, 908, 941, 951, 1009, 1013, 1060, 1089, 1095, 1112, 1128, 1168, 1192, 1213, 1213, 1243, 1309, 1382, 1418, 1459, 1462, 1505, 1508, 1606, 1609, 1664, 3151, 3153, 3185, 3196, 3211, 3244, 3254, 3256
Zero-point energy: 402.4 kJ/mol
Entropy at 298.15 K (vibrations below 60 cm^-1 counted as 60): 414.8 J/(mol K)
Rotational constants (GHz): 1.593, 0.721, 0.516

C[Si](C)(C)[C@]12CCC[C@H]1OC[C@H]2NC(=O)n1cc(Br)nn1, C13H21BrN4O2Si:

Vibrational wavenumbers, cm⁻¹: 16, 24, 33, 50, 62, 88, 114, 131, 136, 138, 162, 164, 180, 191, 209, 211, 219, 224, 242, 255, 265, 279, 296, 317, 340, 412, 449, 461, 498, 545, 577, 587, 602, 634, 637, 664, 683, 699, 700, 704, 742, 759, 765, 766, 830, 839, 858, 861, 865, 870, 888, 906, 942, 960, 972, 992, 993, 1033, 1042, 1078, 1090, 1099, 1115, 1130, 1154, 1164, 1204, 1214, 1230, 1235, 1252, 1261, 1267, 1289, 1292, 1299, 1310, 1313, 1327, 1335, 1347, 1355, 1367, 1377, 1399, 1458, 1460, 1461, 1463, 1472, 1474, 1480, 1493, 1499, 1512, 1524, 1532, 1578, 1811, 2979, 3002, 3024, 3024, 3028, 3048, 3061, 3067, 3075, 3098, 3104, 3105, 3108, 3109, 3111, 3111, 3115, 3118, 3124, 3310, 3590
Zero-point energy: 891.9 kJ/mol
Entropy at 298.15 K (vibrations below 60 cm^-1 counted as 60): 655.7 J/(mol K)
Rotational constants (GHz): 0.510, 0.092, 0.089

C[Si](C)(C)[C@]12CCC[C@@H]1OC[C@@H]2NC(=O)n1cc(Br)nn1, C13H21BrN4O2Si:

Vibrational wavenumbers, cm⁻¹: 21, 33, 36, 44, 70, 97, 125, 132, 141, 148, 170, 175, 180, 191, 204, 215, 230, 235, 242, 255, 271, 276, 298, 314, 323, 397, 439, 485, 510, 538, 544, 579, 617, 634, 649, 670, 688, 694, 701, 703, 704, 759, 765, 774, 782, 830, 848, 856, 862, 865, 875, 896, 920, 963, 992, 995, 1017, 1031, 1043, 1048, 1084, 1091, 1116, 1146, 1180, 1196, 1210, 1221, 1231, 1236, 1251, 1262, 1268, 1279, 1289, 1291, 1294, 1299, 1314, 1315, 1335, 1364, 1376, 1414, 1452, 1459, 1461, 1465, 1468, 1471, 1476, 1482, 1497, 1510, 1520, 1526, 1532, 1563, 1810, 2889, 3026, 3026, 3030, 3041, 3043, 3052, 3074, 3088, 3090, 3094, 3102, 3104, 3107, 3114, 3118, 3122, 3131, 3144, 3309, 3594
Zero-point energy: 892.1 kJ/mol
Entropy at 298.15 K (vibrations below 60 cm^-1 counted as 60): 650.5 J/(mol K)
Rotational constants (GHz): 0.588, 0.095, 0.094